**Conformers (computed, isolated molecules, atoms numbered as in the SMILES, hydrogens last, machine-learned potential, ±0.4 kJ/mol)**

**C#C[C@@H](C)C[Si](C)(C)[C@]12CC[C@@H]1CN(C(=O)OC)CS2**

conformer,shape,energy above the lowest (kJ/mol)
1,C2-C3-C5-Si6 59°; C3-C5-Si6-C7 34°; C5-Si6-C9-C10 170°; C13-N14-C15-O16 -177°; N14-C15-O17-C18 -178°,0.00
2,C2-C3-C5-Si6 60°; C3-C5-Si6-C7 -90°; C5-Si6-C9-C10 -72°; C13-N14-C15-O16 2°; N14-C15-O17-C18 177°,2.92
3,C2-C3-C5-Si6 149°; C3-C5-Si6-C7 -70°; C5-Si6-C9-C10 167°; C13-N14-C15-O16 -178°; N14-C15-O17-C18 -176°,6.15
4,C2-C3-C5-Si6 153°; C3-C5-Si6-C7 -71°; C5-Si6-C9-C10 170°; C13-N14-C15-O16 3°; N14-C15-O17-C18 175°,7.83
5,C2-C3-C5-Si6 -69°; C3-C5-Si6-C7 -87°; C5-Si6-C9-C10 -74°; C13-N14-C15-O16 2°; N14-C15-O17-C18 178°,8.55

**N[C@@](O)(Br)CC(F)(F)F**

conformer,shape,energy above the lowest (kJ/mol)
1,H10-N1-C2-O3 -49°; N1-C2-O3-H12 178°; N1-C2-C5-C6 -177°; C2-C5-C6-F7 84°,0.00
2,H10-N1-C2-O3 73°; N1-C2-O3-H12 39°; N1-C2-C5-C6 66°; C2-C5-C6-F7 -171°,2.34
3,H10-N1-C2-O3 172°; N1-C2-O3-H12 -29°; N1-C2-C5-C6 -63°; C2-C5-C6-F7 50°,7.35
4,H10-N1-C2-O3 -68°; N1-C2-O3-H12 53°; N1-C2-C5-C6 70°; C2-C5-C6-F7 -51°,7.43
5,H10-N1-C2-O3 73°; N1-C2-O3-H12 43°; N1-C2-C5-C6 168°; C2-C5-C6-F7 172°,12.57

**NCN1CC[C@@H](N)C1**

conformer,shape,energy above the lowest (kJ/mol)
1,H9-N1-C2-N3 68°; N1-C2-N3-C4 174°; C5-C6-N7-H18 -65°,0.00
2,H9-N1-C2-N3 52°; N1-C2-N3-C4 68°; C5-C6-N7-H18 63°,0.28
3,H9-N1-C2-N3 68°; N1-C2-N3-C4 174°; C5-C6-N7-H18 65°,0.78
4,H9-N1-C2-N3 61°; N1-C2-N3-C4 -62°; C5-C6-N7-H18 52°,2.65
5,H9-N1-C2-N3 61°; N1-C2-N3-C4 -63°; C5-C6-N7-H18 -178°,2.98